Computed molecules in contact (gas phase, best geometry found, against the relaxed molecules far apart, from a machine-learned potential, ±0.4 kJ/mol)

pair: energy gained on contact (kJ/mol); closest contact
- CC(C)F with CBr (bromomethane): 14; F···H 2.30 Å